Geometry (calculated, gas phase, Å, at the energy minimum)

19
C9H8ClP
C 1.745 -0.198 2.572
H -0.222 -1.137 -2.364
C 1.074 -2.215 0.976
H -1.283 -1.792 1.528
C 1.462 -1.124 1.853
H 1.744 -2.271 0.117
H -1.126 2.864 0.393
H 1.144 -3.170 1.499
P -0.663 -2.106 0.299
H 2.013 0.611 3.205
C -0.921 1.983 -0.197
C -0.649 2.108 -1.553
C -0.384 0.994 -2.339
C -0.403 -0.264 -1.750
C -0.921 0.720 0.381
H -1.118 0.622 1.439
Cl -0.648 3.678 -2.279
C -0.663 -0.419 -0.386
H -0.181 1.114 -3.393
SMILES: C#CC[P@H]c1ccc(Cl)cc1

18
C8H8NP
C 1.322 1.036 0.730
H -0.801 1.905 -1.725
H 1.307 -2.684 1.455
H -1.366 -2.191 -2.615
C 0.078 -0.967 1.060
C -1.516 -0.066 -1.840
C -1.437 -1.200 -2.241
P -1.430 1.389 0.554
N 2.480 -1.022 1.168
C 0.082 0.401 0.796
C -1.590 1.281 -1.302
H 3.449 0.763 0.854
H -0.849 -1.519 1.116
H 1.392 2.101 0.549
C 2.478 0.288 0.910
H -2.349 0.358 0.847
C 1.290 -1.623 1.243
H -2.540 1.750 -1.560
SMILES: C#CC[P@H]c1ccncc1

19
C7H11P
C 1.862 -1.011 0.902
H -0.681 -0.380 0.749
H -3.711 1.692 1.852
H -1.438 -0.713 -1.610
C 0.042 -0.406 -0.068
P -1.358 1.680 -1.431
H 0.085 -0.062 -2.190
H 1.896 0.657 -0.515
C 1.329 0.335 0.361
C -0.631 -0.019 -1.364
H -0.249 2.369 -0.890
H 1.285 -1.949 -0.986
H 0.344 -2.615 0.365
H 2.917 -1.232 0.764
C 0.846 -1.727 -0.013
H 1.605 -1.139 1.953
C -3.063 1.680 1.011
H 1.236 1.169 1.052
C -2.315 1.672 0.058
SMILES: C#C[P@H]CC1CCC1

16
C5H9OP
P 1.389 0.506 -1.212
C -0.547 -1.250 0.781
H 1.721 1.844 -1.511
C -1.332 0.513 -2.438
H 0.503 -0.287 2.375
H -0.766 -2.113 1.408
H -2.288 0.470 -2.899
H 0.204 1.494 0.699
C 0.675 -0.526 1.324
O -1.708 -0.437 0.789
H -1.710 0.070 -0.028
H 1.528 -1.208 1.278
C 1.006 0.767 0.582
H 1.912 1.209 1.001
C -0.237 0.572 -1.921
H -0.350 -1.623 -0.229
SMILES: C#C[P@H]CCCO